**Enthalpies of homolysis (calculated, isolated molecules, 298.15 K, some bonds left out, from a machine-learned potential, ±1.8 kJ/mol)**

NN(N)C(=O)O

| bond | radicals formed | enthalpy of homolysis (kJ/mol) |
| --- | --- | --- |
| N-N | [NH2] (amino radical) + N[N]C(=O)O | 210.3 |
| C-N | N[N]N + O=[C]O | 302.6 |
| C-O | NN(N)[C]=O + [OH] (hydroxyl radical) | 461.3 |
| N-H | [NH]N(N)C(=O)O + [H] (hydrogen atom) | 348.5 |

OCCC(O)CBr

| bond | radicals formed | enthalpy of homolysis (kJ/mol) |
| --- | --- | --- |
| C-O | [OH] (hydroxyl radical) + [CH2]CC(O)CBr | 401.6 |
| C-C | [CH2]O + [CH2]C(O)CBr | 372.5 |
| C-C | [CH2]CO + O[CH]CBr | 358.1 |
| C-O | OCC[CH]CBr + [OH] (hydroxyl radical) | 393.5 |
| C-C | O[CH]CCO + [CH2]Br | 363.1 |
| C-Br | [CH2]C(O)CCO + [Br] (bromine atom) | 306.4 |
| O-H | [O]CCC(O)CBr + [H] (hydrogen atom) | 446.6 |
| C-H | O[CH]CC(O)CBr + [H] (hydrogen atom) | 400.2 |
| C-H | OC[CH]C(O)CBr + [H] (hydrogen atom) | 421.1 |
| C-H | OCC[C](O)CBr + [H] (hydrogen atom) | 366.4 |
| O-H | [O]C(CBr)CCO + [H] (hydrogen atom) | 452.3 |
| C-H | OCCC(O)[CH]Br + [H] (hydrogen atom) | 420.9 |

O=C(OCCl)C(O)F

| bond | radicals formed | enthalpy of homolysis (kJ/mol) |
| --- | --- | --- |
| C-O | O=[C]C(O)F + [O]CCl | 407.2 |
| C-Cl | [CH2]OC(=O)C(O)F + [Cl] (chlorine atom) | 343.4 |
| C-C | O=[C]OCCl + O[CH]F | 377.3 |
| C-O | O=C([CH]F)OCCl + [OH] (hydroxyl radical) | 405.3 |
| C-F | O=C([CH]O)OCCl + [F] (fluorine atom) | 423.2 |
| C-H | O=C(O[CH]Cl)C(O)F + [H] (hydrogen atom) | 420.6 |
| C-H | O=C(OCCl)[C](O)F + [H] (hydrogen atom) | 378.1 |
| O-H | [O]C(F)C(=O)OCCl + [H] (hydrogen atom) | 456.1 |